Enthalpies of isomers (computed, gas phase, 298.15 K, from a machine-learned potential, ±1.1 kJ/mol):

**C7H13NO3**

{"isomer": "CCO[C@H]1[C@@H](C)N1C(=O)OC", "relative_enthalpy_kj_per_mol": 0.0}
{"isomer": "CCO[C@H]1[C@H](C)N1C(=O)OC", "relative_enthalpy_kj_per_mol": 2.3}

**C15H24BNO3**

{"isomer": "CC[C@H](C)c1cccc2c1N(CCO)C[C@@H](B(O)O)C2", "relative_enthalpy_kj_per_mol": 0.0}
{"isomer": "CC[C@H](C)c1cccc2c1N(CCO)C[C@H](B(O)O)C2", "relative_enthalpy_kj_per_mol": 6.8}

**C12H20N2OS**

{"isomer": "CC[C@]12CC[C@@H](CCO)N(C#N)[C@H]1CCS2", "relative_enthalpy_kj_per_mol": 0.0}
{"isomer": "CC[C@]12CC[C@H](CCO)N(C#N)[C@H]1CCS2", "relative_enthalpy_kj_per_mol": 5.1}
{"isomer": "CC[C@]12CC[C@H](CCO)N(C#N)[C@@H]1CCS2", "relative_enthalpy_kj_per_mol": 6.3}
{"isomer": "CC[C@]12CC[C@@H](CCO)N(C#N)[C@@H]1CCS2", "relative_enthalpy_kj_per_mol": 18.8}